A distorted molecule: computed positions (Å) and forces (meV/Å, ±9); atoms in the order of the SMILES, hydrogens last

N[C@@H](C(=O)NCc1ccco1)c1ccncc1

Energy above the relaxed shape: 402 meV

Positions:
N1 -0.435 -1.892 0.943
C2 -1.105 -0.597 1.011
C3 -0.210 0.511 0.444
O4 -0.347 1.669 0.796
N5 0.674 0.094 -0.487
C6 1.624 1.011 -1.085
C7 2.943 1.002 -0.400
C8 3.546 1.847 0.472
C9 4.802 1.247 0.811
C10 4.859 0.083 0.121
O11 3.734 -0.087 -0.626
C12 -2.391 -0.604 0.217
C13 -2.658 -1.556 -0.760
C14 -3.831 -1.403 -1.388
N15 -4.775 -0.532 -1.269
C16 -4.502 0.384 -0.334
C17 -3.342 0.391 0.427
H18 0.324 -1.920 1.612
H19 -1.081 -2.629 1.196
H20 -1.339 -0.273 2.029
H21 0.753 -0.901 -0.627
H22 1.198 2.008 -1.015
H23 1.747 0.751 -2.136
H24 3.136 2.773 0.834
H25 5.556 1.629 1.475
H26 5.594 -0.696 0.045
H27 -1.949 -2.341 -0.981
H28 -4.082 -2.211 -2.227
H29 -5.253 1.149 -0.186
H30 -3.172 1.165 1.163

Forces:
N1 -15 25 -27
C2 -28 37 77
C3 24 -34 -32
O4 -9 27 8
N5 -20 -16 19
C6 27 -36 -13
C7 -14 32 6
C8 2 -29 -12
C9 -8 -6 -4
C10 24 -11 1
O11 -7 -11 -8
C12 408 102 312
C13 1795 618 1677
C14 -1548 -4766 -4982
N15 -709 1752 1006
C16 -367 630 291
C17 -17 22 21
H18 -5 -8 -1
H19 -5 -12 13
H20 21 -8 -20
H21 2 27 3
H22 -8 24 0
H23 -3 5 11
H24 -8 14 0
H25 7 9 8
H26 -6 9 5
H27 -204 9 -123
H28 640 1577 1736
H29 35 24 44
H30 -5 -8 -16

Bond to hydrogen, length, relaxed length, force on H away from its neighbour:
N1–H18 1.012 1.012 -4
N1–H19 1.012 1.012 15
C2–H20 1.094 1.094 -25
N5–H21 1.008 1.008 -27
C6–H22 1.086 1.086 25
C6–H23 1.090 1.090 -12
C8–H24 1.075 1.075 15
C9–H25 1.075 1.075 13
C10–H26 1.074 1.074 -11
C13–H27 1.081 1.081 -115
C14–H28 1.192 1.083 -2427
C16–H29 1.082 1.082 -1
C17–H30 1.082 1.082 -17